Calculated deprotonation enthalpies of C=CCC(=O)S (isolated molecules, 298.15 K, ±1.8 kJ/mol)

ion formed	atom	deprotonation enthalpy (kJ/mol)
C=CCC(=O)[S-]	S	1396
C=C[CH-]C(=O)S	C	1443